Vibrations (computed, isolated molecules, harmonic)

COP(=O)(OC)O[C@@H]1CCC[C@@H]1C(F)(F)F, C8H14F3O4P:

Harmonic vibrations (cm^-1): 18, 27, 41, 64, 72, 84, 99, 111, 115, 136, 163, 201, 209, 220, 270, 305, 353, 372, 404, 440, 459, 516, 521, 543, 582, 664, 679, 713, 787, 816, 843, 867, 882, 912, 943, 969, 989, 1034, 1055, 1071, 1091, 1115, 1134, 1158, 1192, 1193, 1201, 1206, 1220, 1221, 1231, 1260, 1304, 1309, 1313, 1324, 1328, 1352, 1364, 1399, 1431, 1483, 1486, 1488, 1499, 1509, 1510, 1519, 1520, 1522, 3055, 3057, 3059, 3070, 3077, 3087, 3116, 3120, 3127, 3140, 3141, 3146, 3170, 3172
Zero-point energy: 616 kJ/mol
Entropy at 298.15 K (vibrations below 60 cm^-1 counted as 60): 567.9 J/(mol K)
Rotational constants (GHz): 0.754, 0.360, 0.284

COP(=O)(OC)O[C@@H]1CCC[C@H]1C(F)(F)F, C8H14F3O4P:

Harmonic vibrations (cm^-1): 17, 23, 38, 66, 70, 85, 106, 110, 133, 136, 192, 202, 218, 251, 256, 305, 353, 373, 416, 429, 459, 511, 526, 550, 567, 595, 643, 677, 791, 798, 865, 884, 914, 926, 936, 959, 989, 1056, 1087, 1091, 1106, 1120, 1142, 1149, 1192, 1192, 1199, 1209, 1215, 1220, 1220, 1263, 1281, 1304, 1310, 1327, 1342, 1353, 1370, 1408, 1438, 1483, 1486, 1498, 1501, 1509, 1510, 1518, 1519, 1519, 3050, 3056, 3057, 3058, 3075, 3080, 3100, 3117, 3123, 3132, 3141, 3143, 3171, 3173
Zero-point energy: 616 kJ/mol
Entropy at 298.15 K (vibrations below 60 cm^-1 counted as 60): 565.4 J/(mol K)
Rotational constants (GHz): 0.793, 0.318, 0.254

c1cc2c(cn1)[C@@H]1CCCC[C@@H]1SC2, C12H15NS:

Harmonic vibrations (cm^-1): 76, 90, 144, 174, 194, 261, 297, 306, 315, 353, 383, 452, 477, 496, 546, 565, 618, 677, 712, 742, 757, 794, 823, 836, 856, 870, 900, 918, 926, 941, 954, 993, 1017, 1059, 1072, 1084, 1101, 1110, 1158, 1184, 1190, 1206, 1219, 1225, 1243, 1260, 1285, 1288, 1305, 1326, 1332, 1337, 1369, 1371, 1389, 1393, 1394, 1442, 1461, 1485, 1488, 1494, 1506, 1525, 1609, 1637, 2990, 3016, 3018, 3030, 3034, 3035, 3040, 3078, 3081, 3085, 3089, 3103, 3143, 3170, 3188
Zero-point energy: 653 kJ/mol
Entropy at 298.15 K (vibrations below 60 cm^-1 counted as 60): 435.2 J/(mol K)
Rotational constants (GHz): 1.209, 0.487, 0.379